**Tautomers (calculated, isolated molecules, 298.15 K, ±3 kJ/mol)**

| tautomer A | tautomer B | ΔH (A to B) (kJ/mol) | ΔG (A to B) (kJ/mol) | B at equilibrium (%) |
| --- | --- | --- | --- | --- |
| CC(C)c1cccc(CN)n1 | CC(C)=C1C=CC=C(CN)N1 | 88 | 85 | <1 |
| CC(C)c1cccc(Cc2ccccc2)n1 | CC(C)C1=CC=CC(=Cc2ccccc2)N1 | 73 | 72 | <1 |
| CC(C)c1cccc(Cc2ccccc2)n1 | CC(C)=C1C=CC=C(Cc2ccccc2)N1 | 91 | 87 | <1 |
| CC(C)c1cccc(N(C)C)n1 | CC(C)=C1C=CC=C(N(C)C)N1 | 110 | 108 | <1 |